# Geometry of Nc1ccc(CC(=O)/C=C(\O)C(=O)O)cc1, C11H11NO4 (calculated, gas phase, Å, at the energy minimum)

Rotational constants (GHz): 0.869, 0.266, 0.233

27
Nc1ccc(CC(=O)/C=C(\O)C(=O)O)cc1 C11H11NO4
N -1.590 0.527 -4.171
C -0.078 -2.924 2.688
H 1.310 2.536 0.941
C 0.533 1.774 0.990
H -0.260 2.122 1.654
C 0.297 0.787 -2.671
C -1.081 0.800 -2.902
H -1.003 -0.064 -4.735
H -3.000 1.180 -2.017
C 0.269 -0.597 1.865
C 0.786 -1.735 2.371
C -1.412 1.481 -0.607
H 1.529 -3.739 3.224
H 2.528 -1.070 2.381
H -2.090 1.751 0.193
C 1.146 0.530 1.579
H -2.545 0.209 -4.177
H -0.791 -0.548 1.671
O -1.263 -2.932 2.518
H 0.970 0.522 -3.477
C -0.041 1.468 -0.372
O 2.362 0.459 1.788
O 0.593 -3.975 3.174
C 0.805 1.113 -1.424
C -1.931 1.156 -1.854
O 2.081 -1.923 2.634
H 1.876 1.091 -1.264